Enthalpies of isomers, computed (gas phase, 298.15 K)

C18H30N2OSi (±1.3 kJ/mol):

| isomer | relative enthalpy (kJ/mol) |
| --- | --- |
| C[Si](C)(C[C@@H](O)[C@@H]1C[C@@H]2CC[C@@H]2[C@@H]2CCC[C@H]21)c1cc[nH]n1 | 0.0 |
| C[Si](C)(C[C@@H](O)[C@@H]1C[C@@H]2CC[C@H]2[C@@H]2CCC[C@@H]21)c1cc[nH]n1 | 13.4 |
| C[Si](C)(C[C@@H](O)[C@@H]1C[C@H]2CC[C@@H]2[C@@H]2CCC[C@@H]21)c1cc[nH]n1 | 23.8 |
| C[Si](C)(C[C@@H](O)[C@@H]1C[C@@H]2CC[C@H]2[C@H]2CCC[C@@H]21)c1cc[nH]n1 | 53.9 |

C19H27NOS (±1.3 kJ/mol):

| isomer | relative enthalpy (kJ/mol) |
| --- | --- |
| CC(=O)N[C@@H]1CCC[C@@H]2CC[C@H](CCc3ccccc3)S[C@H]21 | 0.0 |
| CC(=O)N[C@@H]1CCC[C@@H]2CC[C@@H](CCc3ccccc3)S[C@H]21 | 2.6 |
| CC(=O)N[C@@H]1CCC[C@@H]2CC[C@H](CCc3ccccc3)S[C@@H]21 | 3.5 |
| CC(=O)N[C@@H]1CCC[C@@H]2CC[C@@H](CCc3ccccc3)S[C@@H]21 | 6.5 |

C5H6O (±0.7 kJ/mol):

| isomer | relative enthalpy (kJ/mol) |
| --- | --- |
| C#C[C@@H]1O[C@@H]1C | 0.0 |
| C#C[C@@H]1O[C@H]1C | 0.5 |

C8H10F2O2 (±0.9 kJ/mol):

| isomer | relative enthalpy (kJ/mol) |
| --- | --- |
| C=C(C)/C(O)=C/C(=O)CC(F)F | 0.0 |
| C=C(C)/C(O)=C\C(=O)CC(F)F | 54.9 |

C12H17NO4S (±1.2 kJ/mol):

| isomer | relative enthalpy (kJ/mol) |
| --- | --- |
| O=C[C@@H]1CSCO[C@@H]1/C=C(/C(=O)O)[C@H]1CCNC1 | 0.0 |
| O=C[C@@H]1CSCO[C@H]1/C=C(/C(=O)O)[C@@H]1CCNC1 | 4.5 |
| O=C[C@@H]1CSCO[C@@H]1/C=C(\C(=O)O)[C@H]1CCNC1 | 7.6 |
| O=C[C@@H]1CSCO[C@@H]1/C=C(/C(=O)O)[C@@H]1CCNC1 | 9.4 |

C9H11N3O (±2 kJ/mol):

| isomer | relative enthalpy (kJ/mol) |
| --- | --- |
| C/N=C(\Cc1ccncc1)C(N)=O | 0.0 |
| COc1ccc(CCN=[N+]=[N-])cc1 | 209.3 |

C10H12BNO2 (±3 kJ/mol):

| isomer | relative enthalpy (kJ/mol) |
| --- | --- |
| Cc1ccc([C@@H](C#N)CB(O)O)cc1 | 0.0 |
| N#Cc1ccc(CCCB(O)O)cc1 | 2.8 |
| OB(O)/C=C/[C@@H]1C[C@H]1c1ccncc1 | 126.5 |
| C=CCCBc1ccc([N+](=O)[O-])cc1 | 650.6 |

C12H19NO7 (±1.3 kJ/mol):

| isomer | relative enthalpy (kJ/mol) |
| --- | --- |
| CO[C@@H]1O[C@@H](OCc2cnoc2)OC[C@H]1COCCO | 0.0 |
| CO[C@@H]1O[C@H](OCc2cnoc2)OC[C@@H]1COCCO | 0.4 |
| CO[C@@H]1O[C@@H](OCc2cnoc2)OC[C@@H]1COCCO | 2.7 |
| CO[C@@H]1O[C@H](OCc2cnoc2)OC[C@H]1COCCO | 11.4 |